Effects of one substituent, computed (gas phase, 298.15 K, machine-learned potential, ±2 kJ/mol):

Bond dissociation enthalpy:

substituent	molecule	product	bond dissociation enthalpy (kJ/mol)
vinyl	C=Cc1ccc(-c2ccc(N)cc2)cc1	C=Cc1c[c]c(-c2ccc(N)cc2)cc1 + [H]	469
H	Nc1ccc(-c2ccccc2)cc1	Nc1ccc(-c2[c]cccc2)cc1 + [H]	470
methylthio	CSc1ccc(-c2ccc(N)cc2)cc1	CSc1c[c]c(-c2ccc(N)cc2)cc1 + [H]	470
2-thienyl	Nc1ccc(-c2ccc(-c3cccs3)cc2)cc1	Nc1ccc(-c2[c]cc(-c3cccs3)cc2)cc1 + [H]	470
2-furyl	Nc1ccc(-c2ccc(-c3ccco3)cc2)cc1	Nc1ccc(-c2[c]cc(-c3ccco3)cc2)cc1 + [H]	470
trifluoromethoxy	Nc1ccc(-c2ccc(OC(F)(F)F)cc2)cc1	Nc1ccc(-c2[c]cc(OC(F)(F)F)cc2)cc1 + [H]	472

Proton affinity:

substituent	molecule	product	proton affinity (kJ/mol)
trifluoromethyl	COCC(N)CC(F)(F)F	COCC([NH3+])CC(F)(F)F	919
ethynyl	C#CCC(N)COC	C#CCC([NH3+])COC	945
vinyl	C=CCC(N)COC	C=CCC([NH3+])COC	954
formyl	COCC(N)CC=O	COCC([NH3+])CC=O	954
carboxy	COCC(N)CC(=O)O	COCC([NH3+])CC(=O)O	955
cyclopropyl	COCC(N)CC1CC1	COCC([NH3+])CC1CC1	961
acetoxy	COCC(N)COC(C)=O	COCC([NH3+])COC(C)=O	967
methoxycarbonyl	COCC(N)CC(=O)OC	COCC([NH3+])CC(=O)OC	969